Geometry and vibrations (calculated, gas phase, Å, at the energy minimum):

O=C[C@@H]1CCCC[C@H]1Br, C7H11BrO:

20
O=C[C@@H]1CCCC[C@H]1Br C7H11BrO
H 1.1037 0.7936 -1.4219
H 0.4544 -0.4029 -2.5358
C -0.3649 1.9661 0.7480
C -1.0037 0.6325 0.4337
C -0.9161 0.3206 -1.0539
H -1.0007 -1.3527 1.2447
H 1.6863 0.0843 0.9963
H 0.4818 -2.1169 -0.7404
C 1.0415 -0.7895 0.8567
C 1.0613 -1.2000 -0.6120
C 0.4774 -0.1000 -1.4900
C -0.3778 -0.4595 1.3081
H -0.3445 2.2138 1.8263
H 2.0806 -1.4170 -0.9319
H -0.3882 -0.1360 2.3511
Br -2.2099 -1.0998 -1.4762
H 1.4498 -1.5852 1.4803
H -2.0547 0.7476 0.7204
H -1.2636 1.1662 -1.6385
O 0.0873 2.7347 -0.0650

Frequencies (harmonic, cm-1): 83, 116, 158, 182, 202, 254, 352, 386, 453, 479, 534, 671, 720, 784, 833, 853, 892, 905, 934, 1001, 1044, 1059, 1071, 1102, 1138, 1166, 1182, 1219, 1273, 1304, 1308, 1348, 1362, 1375, 1389, 1395, 1400, 1422, 1486, 1492, 1497, 1508, 1775, 2913, 3017, 3023, 3040, 3042, 3044, 3082, 3090, 3094, 3103, 3133
Zero-point energy: 447 kJ/mol
Entropy at 298.15 K (vibrations below 60 cm^-1 counted as 60): 394.2 J/(mol K)
Rotational constants (GHz): 1.675, 0.812, 0.703

C[C@H](N)[C@@H](C)c1ccncc1C(=O)N1CCc2ncccc21, C17H20N4O:

42
C[C@H](N)[C@@H](C)c1ccncc1C(=O)N1CCc2ncccc21 C17H20N4O
H -2.0363 4.7489 -0.2489
H 1.2658 2.9260 -1.8670
C -1.4005 3.8739 -0.2889
H -2.6828 -0.8325 2.0195
H 3.2216 -1.5108 -0.3271
C 2.4236 -3.9906 -2.5215
H -0.6495 -0.4270 0.8063
C -1.0764 0.4374 1.3256
N -0.3650 3.9416 -1.1295
C -0.4384 -0.4153 -2.2062
H 0.3210 -0.5582 4.3501
C 1.1909 0.5780 -0.5636
H -0.6167 0.5426 -2.6855
H -1.2559 -0.6088 -1.5091
N 1.3144 -3.5055 -3.1046
O 2.2201 0.5318 0.0916
N 0.8411 -0.3844 -1.4637
C 3.1294 -3.3170 -1.5346
H 2.7551 -4.9599 -2.8677
C 0.2210 1.7143 -0.4351
H -0.2927 1.7762 4.2828
H 0.7996 0.6792 2.3122
C -1.6836 2.7703 0.5067
C -2.5524 0.1608 1.5949
C 0.4241 2.8687 -1.1865
C -0.8609 1.6469 0.4477
H -0.0650 -1.2034 -4.2111
H -1.3865 -0.6951 3.9290
H -0.3798 2.6204 2.9015
H -2.9589 0.8829 2.3004
C -0.2476 0.5937 2.6217
H -2.5354 2.7936 1.1704
C -0.3804 -0.6245 3.5182
H -1.1661 -2.1950 -3.2605
H -3.1301 0.2096 0.6720
N -0.7019 1.7760 3.3574
C 0.9090 -2.3244 -2.6754
C 2.6988 -2.0677 -1.0862
H -0.1592 -1.5384 2.9673
C -0.2783 -1.5704 -3.2068
C 1.5483 -1.5776 -1.6829
H 4.0165 -3.7664 -1.1129

Frequencies (harmonic, cm-1): 21, 31, 43, 62, 69, 78, 92, 119, 136, 181, 206, 212, 220, 243, 248, 274, 283, 306, 312, 316, 356, 400, 432, 433, 437, 476, 534, 553, 558, 585, 618, 636, 651, 703, 730, 741, 756, 766, 800, 814, 821, 838, 857, 875, 879, 893, 954, 956, 960, 995, 1000, 1005, 1009, 1020, 1037, 1056, 1064, 1072, 1090, 1112, 1123, 1131, 1171, 1177, 1192, 1205, 1216, 1242, 1246, 1260, 1266, 1271, 1294, 1310, 1312, 1327, 1351, 1370, 1374, 1395, 1401, 1418, 1423, 1430, 1442, 1484, 1494, 1495, 1501, 1508, 1513, 1522, 1525, 1528, 1602, 1627, 1635, 1637, 1659, 1711, 3007, 3022, 3037, 3042, 3045, 3063, 3111, 3118, 3122, 3125, 3134, 3134, 3161, 3174, 3184, 3207, 3210, 3251, 3498, 3581
Zero-point energy: 921 kJ/mol
Entropy at 298.15 K (vibrations below 60 cm^-1 counted as 60): 607.9 J/(mol K)
Rotational constants (GHz): 0.472, 0.194, 0.168

NC(=O)[C@H]1C=C[C@H](C(N)=O)C=C1, C8H10N2O2:

22
NC(=O)[C@H]1C=C[C@H](C(N)=O)C=C1 C8H10N2O2
H 2.5700 2.9066 1.3490
C 1.0598 1.6624 1.8932
H 0.0295 0.0599 -2.3319
H 1.5393 -1.5916 -1.1542
N 2.1209 2.0348 1.1368
C 0.3081 0.4153 1.4096
H -0.0270 -0.0604 2.3348
C -1.1524 0.5366 -0.6180
C -1.0590 -1.6625 -1.8937
C -0.8924 0.8914 0.6408
O -0.6891 -2.2775 -2.8737
H -2.5732 -2.9048 -1.3535
C 1.1528 -0.5376 0.6200
H -2.0228 0.9475 -1.1150
O 0.6927 2.2772 2.8743
H 2.0245 -0.9462 1.1166
C -0.3077 -0.4162 -1.4077
C 0.8922 -0.8933 -0.6386
N -2.1220 -2.0343 -1.1399
H -1.5396 1.5898 1.1562
H -2.3407 -1.5555 -0.2865
H 2.3361 1.5583 0.2812

Frequencies (harmonic, cm-1): 35, 43, 51, 122, 125, 244, 273, 275, 303, 359, 411, 411, 473, 534, 571, 579, 586, 592, 646, 716, 736, 748, 792, 894, 921, 929, 945, 1002, 1011, 1016, 1034, 1097, 1102, 1122, 1184, 1218, 1261, 1272, 1342, 1358, 1368, 1372, 1403, 1442, 1618, 1622, 1681, 1724, 1766, 1770, 3044, 3044, 3161, 3162, 3183, 3185, 3598, 3598, 3737, 3737
Zero-point energy: 464 kJ/mol
Entropy at 298.15 K (vibrations below 60 cm^-1 counted as 60): 446.3 J/(mol K)
Rotational constants (GHz): 2.512, 0.507, 0.468

COC(=O)[C@@]12C[C@@H]([C@H](O)c3cnccn3)CC[C@@H]1COCN2, C15H21N3O4:

43
COC(=O)[C@@]12C[C@@H]([C@H](O)c3cnccn3)CC[C@@H]1COCN2 C15H21N3O4
H 1.4542 -1.8372 3.0602
C 0.3947 -1.9253 2.7916
H 4.1544 1.1316 2.6516
C 0.1671 -1.4061 1.3749
H 0.1048 -2.9719 2.8689
H 0.8898 -1.8879 0.7130
C -1.3791 0.3968 -0.4053
C -0.0601 0.1584 3.7112
H 0.7755 -0.6982 -5.9184
C -1.2478 -1.7281 0.8977
H -2.5727 -1.3615 -0.7692
C 3.6422 1.8525 2.0198
C 0.2254 1.0687 -3.2632
H 0.7405 0.3401 -0.7435
H -1.3595 -2.8132 0.8561
C -1.5563 -1.1143 -0.4622
C 0.4385 0.1129 1.3584
H 4.0707 1.8155 1.0217
N -1.6777 -0.2902 -3.6682
N 0.8854 0.6101 -4.3232
H -2.0771 0.7949 0.3390
H 0.1970 1.8141 0.0748
H 0.9962 0.2746 3.9805
N -0.2687 0.7979 2.4384
C -1.7956 1.1133 -1.7031
H -3.2994 0.2929 -2.5656
H -0.6796 0.6390 4.4624
C 0.0489 0.7334 0.0071
O -0.3961 -1.2173 3.7349
H -1.9727 -1.3724 1.6340
H 0.7176 1.8302 -2.6716
C -1.0496 0.6157 -2.9196
O 2.7845 -0.4317 1.1166
H -0.8782 -1.5324 -1.2133
H 3.7170 2.8504 2.4356
C 0.2542 -0.3124 -5.0534
O 2.2397 1.5637 1.9714
C 1.9466 0.3549 1.4849
O -3.1851 0.9818 -1.8982
C -1.0219 -0.7531 -4.7338
H -1.5789 2.1782 -1.5795
H -1.2588 0.8175 2.2327
H -1.5300 -1.4858 -5.3459

Frequencies (harmonic, cm-1): 24, 33, 44, 63, 91, 96, 126, 154, 161, 174, 187, 215, 223, 246, 262, 274, 295, 343, 343, 371, 393, 412, 430, 438, 457, 488, 499, 505, 543, 584, 609, 641, 687, 700, 724, 775, 785, 798, 812, 823, 847, 853, 871, 903, 933, 948, 964, 975, 986, 994, 1015, 1038, 1046, 1056, 1060, 1081, 1098, 1115, 1120, 1130, 1132, 1152, 1179, 1183, 1185, 1200, 1207, 1213, 1224, 1254, 1258, 1270, 1272, 1299, 1306, 1316, 1324, 1335, 1341, 1350, 1358, 1372, 1386, 1390, 1402, 1411, 1420, 1426, 1470, 1476, 1482, 1496, 1496, 1501, 1506, 1507, 1507, 1510, 1515, 1583, 1627, 1776, 3001, 3005, 3011, 3020, 3026, 3033, 3034, 3060, 3064, 3078, 3080, 3091, 3101, 3135, 3146, 3176, 3180, 3183, 3200, 3541, 3728
Zero-point energy: 953 kJ/mol
Entropy at 298.15 K (vibrations below 60 cm^-1 counted as 60): 594.9 J/(mol K)
Rotational constants (GHz): 0.478, 0.184, 0.158